# Computed isomers (gas phase, 298.15 K)

## C9H14F5N3O2S2 (±0.013 eV)

isomer: relative enthalpy (eV)
NN([C@@H]1CC[C@@]2(C(F)F)S[C@H](S(N)(=O)=O)C[C@@H]12)C(F)(F)F: 0.000
NN([C@@H]1CC[C@@]2(C(F)F)S[C@@H](S(N)(=O)=O)C[C@@H]12)C(F)(F)F: 0.012
NN([C@@H]1CC[C@]2(C(F)F)S[C@@H](S(N)(=O)=O)C[C@@H]12)C(F)(F)F: 0.380
NN([C@@H]1CC[C@@]2(C(F)F)S[C@@H](S(N)(=O)=O)C[C@H]12)C(F)(F)F: 0.579

## C7H6F3NO2 (±0.02 eV)

O[C@@H](OC(F)(F)F)c1ccccn1: 0.000
COc1cc(OC(F)(F)F)ccn1: 0.391
COc1cnccc1OC(F)(F)F: 0.908
ONc1cccc(OC(F)(F)F)c1: 1.682

## C9H10F3NO (±0.01 eV)

CC(=O)N[C@H]1C=C[C@@H](C(F)(F)F)C=C1: 0.000
CC(=O)N[C@H]1C=C[C@H](C(F)(F)F)C=C1: 0.016

## C13H17NO2 (±0.011 eV)

COc1ccc([C@@H]2CC[C@H](C(N)=O)C2)cc1: 0.000
COc1ccc([C@@H]2CC[C@@H](C(N)=O)C2)cc1: 0.025

## C13H19N (±0.03 eV)

C[C@@H](c1cccc(N)c1)C1CCCC1: 0.000
CN1CCC(Cc2ccccc2)CC1: 0.393
CCCN(C)/C=C/c1ccc(C)cc1: 0.904
CC(C)c1cc(CN)cc(C2CC2)c1: 1.018

## C9H14O4 (±0.01 eV)

COC(=O)[C@@H]1CCC[C@H](C(=O)O)C1: 0.000
COC(=O)[C@@H]1CCC[C@@H](C(=O)O)C1: 0.000

## C5H10BrNOS (±0.018 eV)

CSC[C@@H](Br)NC(C)=O: 0.000
CS[C@@H](Br)CNC(C)=O: 0.032
CSN1CCO[C@@H](Br)C1: 1.561
CN(C)CC(=S)OCBr: 1.700
CS[C@@H]1CN(Br)CCO1: 2.028

## C12H16ClN4PS2 (±0.013 eV)

C#C[C@@H](N)[C@@]1([P@@](C)CC#N)S[C@@](C)(S)[C@@H](Cl)[C@@]1(N)C#N: 0.000
C#C[C@@H](N)[C@@]1([P@@](C)CC#N)S[C@](C)(S)[C@H](Cl)[C@]1(N)C#N: 0.017
C#C[C@@H](N)[C@@]1([P@](C)CC#N)S[C@@](C)(S)[C@@H](Cl)[C@]1(N)C#N: 0.047
C#C[C@@H](N)[C@]1([P@@](C)CC#N)S[C@](C)(S)[C@@H](Cl)[C@]1(N)C#N: 0.061